**Conformers (computed, gas phase, atoms numbered as in the SMILES, hydrogens last, machine-learned potential, ±0.004 eV)**

COC(=O)C(=S)Cc1ccc(C#N)cc1:

| conformer | shape | ΔE (eV) |
| --- | --- | --- |
| 1 | C1-O2-C3-O4 1°; O2-C3-C5-S6 33°; C3-C5-C7-C8 69°; C5-C7-C8-C9 80° | 0.000 |
| 2 | C1-O2-C3-O4 1°; O2-C3-C5-S6 34°; C3-C5-C7-C8 69°; C5-C7-C8-C9 80° | 0.000 |
| 3 | C1-O2-C3-O4 0°; O2-C3-C5-S6 -139°; C3-C5-C7-C8 58°; C5-C7-C8-C9 73° | 0.071 |

CC(=O)NCCCN(C)C:

| conformer | shape | ΔE (eV) |
| --- | --- | --- |
| 1 | C1-C2-N4-C5 -170°; C2-N4-C5-C6 98°; N4-C5-C6-C7 70°; C5-C6-C7-N8 -59°; C6-C7-N8-C9 170°; hydrogen bond N4-H···N8 2.25 Å | 0.000 |
| 2 | C1-C2-N4-C5 -173°; C2-N4-C5-C6 79°; N4-C5-C6-C7 48°; C5-C6-C7-N8 46°; C6-C7-N8-C9 -172° | 0.027 |
| 3 | C1-C2-N4-C5 178°; C2-N4-C5-C6 -76°; N4-C5-C6-C7 177°; C5-C6-C7-N8 57°; C6-C7-N8-C9 68° | 0.084 |
| 4 | C1-C2-N4-C5 20°; C2-N4-C5-C6 91°; N4-C5-C6-C7 72°; C5-C6-C7-N8 -57°; C6-C7-N8-C9 169°; hydrogen bond N4-H···N8 2.25 Å | 0.124 |
| 5 | C1-C2-N4-C5 -180°; C2-N4-C5-C6 80°; N4-C5-C6-C7 64°; C5-C6-C7-N8 171°; C6-C7-N8-C9 -173° | 0.127 |

CC(C)CC(=N)OCc1cccs1:

| conformer | shape | ΔE (eV) |
| --- | --- | --- |
| 1 | C1-C2-C4-C5 180°; C2-C4-C5-N6 122°; C4-C5-O7-C8 178°; C5-O7-C8-C9 -177°; O7-C8-C9-C10 -114° | 0.000 |
| 2 | C1-C2-C4-C5 178°; C2-C4-C5-N6 115°; C4-C5-O7-C8 -178°; C5-O7-C8-C9 83°; O7-C8-C9-C10 -97° | 0.002 |
| 3 | C1-C2-C4-C5 179°; C2-C4-C5-N6 120°; C4-C5-O7-C8 180°; C5-O7-C8-C9 -178°; O7-C8-C9-C10 115° | 0.005 |
| 4 | C1-C2-C4-C5 60°; C2-C4-C5-N6 75°; C4-C5-O7-C8 178°; C5-O7-C8-C9 179°; O7-C8-C9-C10 110° | 0.037 |
| 5 | C1-C2-C4-C5 -63°; C2-C4-C5-N6 90°; C4-C5-O7-C8 178°; C5-O7-C8-C9 -178°; O7-C8-C9-C10 113° | 0.053 |